**Proton affinities, calculated (isolated molecules, 298.15 K, ±0.5 kcal/mol)**

COc1c[nH]c(=O)nc1N:

ion formed,atom,proton affinity (kcal/mol)
COc1c[nH]c(=O)[nH+]c1N,N,229.7
COc1c[nH]c(=O)nc1[NH3+],N,198.9

CS(=O)(=O)CSCS(C)(=O)=O:

ion formed,atom,proton affinity (kcal/mol)
CS(=O)(=O)CSCS(C)(=O)=[OH+],O,203.9
CS(=O)(=O)C[SH+]CS(C)(=O)=O,S,186.5

C#CC(=O)C=CC(O)COC:

ion formed,atom,proton affinity (kcal/mol)
C#CC(=[OH+])C=CC(O)COC,O,205.5

CC(=O)c1ccc(C(N)=O)cc1S:

ion formed,atom,proton affinity (kcal/mol)
CC(=O)c1ccc(C(N)=[OH+])cc1S,O,209.7
CC(=[OH+])c1ccc(C(N)=O)cc1S,O,206.1

CC(C)(C)COC(=O)CS(C)(=O)=O:

ion formed,atom,proton affinity (kcal/mol)
CC(C)(C)COC(=[OH+])CS(C)(=O)=O,O,203.0
CC(C)(C)COC(=O)CS(C)(=O)=[OH+],O,201.1
CC(C)(C)C[OH+]C(=O)CS(C)(=O)=O,O,191.4

c1ccc(CNc2csnn2)cc1:

ion formed,atom,proton affinity (kcal/mol)
c1ccc(CNc2csn[nH+]2)cc1,N,219.8
c1ccc(CNc2cs[nH+]n2)cc1,N,212.2
c1ccc(C[NH2+]c2csnn2)cc1,N,211.6

N#CCNC(=O)CN:

ion formed,atom,proton affinity (kcal/mol)
N#CCNC(=O)C[NH3+],N,212.4
N#CCNC(=[OH+])CN,O,209.2

CC(=O)Nc1cccc(C=CCO)c1:

ion formed,atom,proton affinity (kcal/mol)
CC(=[OH+])Nc1cccc(C=CCO)c1,O,214.3

O=[N+]([O-])c1ccc(C2CS2)cc1:

ion formed,atom,proton affinity (kcal/mol)
O=[N+]([O-])c1ccc(C2C[SH+]2)cc1,S,193.6

NCC1CCCC(O)N1:

ion formed,atom,proton affinity (kcal/mol)
NCC1CCCC(O)[NH2+]1,N,232.6
[NH3+]CC1CCCC(O)N1,N,228.3

CC(=O)OC1CCCC(CO)N1:

ion formed,atom,proton affinity (kcal/mol)
CC(=O)OC1CCCC(CO)[NH2+]1,N,230.3

C#CN1CC(C(C)=O)CC1=O:

ion formed,atom,proton affinity (kcal/mol)
C#CN1CC(C(C)=O)CC1=[OH+],O,210.1
C#CN1CC(C(C)=[OH+])CC1=O,O,193.7